# Computed effects of one substituent (isolated molecules, 298.15 K, ±0.03 eV)

## Bond dissociation enthalpy

substituent: molecule | product | bond dissociation enthalpy (eV)
- isopropyl: CC(C)CSCc1ccc(Cl)cc1 | CC(C)CS[CH]c1ccc(Cl)cc1 + [H] | 3.620
- H: CSCc1ccc(Cl)cc1 | CS[CH]c1ccc(Cl)cc1 + [H] | 3.620
- cyclopropyl: Clc1ccc(CSCC2CC2)cc1 | Clc1ccc([CH]SCC2CC2)cc1 + [H] | 3.650
- dimethylphosphino: CP(C)CSCc1ccc(Cl)cc1 | CP(C)CS[CH]c1ccc(Cl)cc1 + [H] | 3.673
- acetamido: CC(=O)NCSCc1ccc(Cl)cc1 | CC(=O)NCS[CH]c1ccc(Cl)cc1 + [H] | 3.680
- phenoxy: Clc1ccc(CSCOc2ccccc2)cc1 | Clc1ccc([CH]SCOc2ccccc2)cc1 + [H] | 3.713

- H: COC(CC(C)=O)OC | [CH3] + COC([O])CC(C)=O | 3.575
- ethyl: CCC(CC(C)=O)(OC)OC | CCC([O])(CC(C)=O)OC + [CH3] | 3.588
- vinyl: C=CC(CC(C)=O)(OC)OC | C=CC([O])(CC(C)=O)OC + [CH3] | 3.627
- 4-methoxyphenyl: COc1ccc(C(CC(C)=O)(OC)OC)cc1 | COc1ccc(C([O])(CC(C)=O)OC)cc1 + [CH3] | 3.667
- 4-methylphenyl: COC(CC(C)=O)(OC)c1ccc(C)cc1 | [CH3] + COC([O])(CC(C)=O)c1ccc(C)cc1 | 3.672
- ethynyl: C#CC(CC(C)=O)(OC)OC | C#CC([O])(CC(C)=O)OC + [CH3] | 3.725

## Hydration of the carbonyl group with O

substituent: molecule | product | reaction enthalpy (eV)
- carboxy: O=C(O)CC(=O)C(F)(F)F | O=C(O)CC(O)(O)C(F)(F)F | -0.715
- cyano: N#CCC(=O)C(F)(F)F | N#CCC(O)(O)C(F)(F)F | -0.631
- phenoxy: O=C(COc1ccccc1)C(F)(F)F | OC(O)(COc1ccccc1)C(F)(F)F | -0.619
- methoxymethyl: COCCC(=O)C(F)(F)F | COCCC(O)(O)C(F)(F)F | -0.562
- cyclopropyl: O=C(CC1CC1)C(F)(F)F | OC(O)(CC1CC1)C(F)(F)F | -0.521
- dimethylphosphino: CP(C)CC(=O)C(F)(F)F | CP(C)CC(O)(O)C(F)(F)F | -0.512
- H: CC(=O)C(F)(F)F | CC(O)(O)C(F)(F)F | -0.458